Relaxed molecules, computed positions (Å). Atoms in no particular order

atom,x (Å),y (Å),z (Å)
C1,-0.609,1.945,2.029
H2,1.889,-2.822,-1.892
H3,0.050,2.432,2.732
C4,0.547,-0.473,-1.636
H5,-3.013,0.216,-0.452
H6,0.928,1.516,0.604
C7,-2.340,0.711,0.237
H8,0.747,-0.684,-2.680
H9,3.727,-2.153,0.278
H10,-3.881,1.110,1.688
C11,-0.982,0.815,-0.071
C12,-2.836,1.205,1.438
H13,3.043,-1.517,-1.927
C14,2.416,-2.108,-1.255
O15,1.278,-1.058,0.561
O16,-1.240,0.742,-2.446
H17,-1.852,1.423,-2.152
Cl18,-2.569,2.451,3.812
N19,3.248,-2.820,-0.313
C20,-1.962,1.822,2.321
H21,2.657,-3.347,0.318
C22,-0.503,0.330,-1.381
C23,1.377,-1.172,-0.647
C24,-0.122,1.436,0.835

SMILES: NCC(=O)/C=C(/O)c1ccc(Cl)cc1

atom,x (Å),y (Å),z (Å)
H1,-1.131,0.896,-1.728
H2,-0.651,2.609,2.275
C3,-2.581,-0.704,-1.360
H4,0.547,3.920,2.080
C5,0.864,-0.704,-0.824
C6,-0.602,-0.860,-0.533
H7,-3.262,-0.968,-0.554
H8,-1.645,-2.766,-1.188
C9,1.002,0.847,1.268
O10,1.074,2.185,1.202
C11,1.720,0.206,0.117
C12,-1.442,-1.741,-1.488
H13,-0.748,-1.162,0.503
C14,2.486,-1.092,0.466
H15,1.742,-2.791,-0.646
H16,-1.803,1.008,-0.087
H17,-3.157,-0.472,-2.252
N18,1.720,-1.816,-0.398
H19,0.842,2.581,3.225
H20,1.010,-0.441,-1.875
O21,0.421,0.251,2.136
H22,-1.019,-1.737,-2.493
C23,0.405,2.863,2.272
C24,-1.530,0.324,-0.888
O25,3.407,-1.365,1.184
H26,2.331,0.930,-0.413

SMILES: COC(=O)[C@H]1C(=O)N[C@H]1C1CCC1